Geometry and vibrations, calculated (gas phase, Å, at the energy minimum):

**C[C@H]1CC[C@H]([P@](C)CC#N)C[C@@H]1S, C10H18NPS**

Frequencies (harmonic, cm-1): 31, 48, 78, 114, 127, 132, 181, 193, 207, 215, 221, 248, 266, 290, 317, 331, 351, 368, 406, 447, 465, 514, 534, 677, 712, 720, 766, 791, 829, 842, 903, 908, 914, 921, 944, 951, 973, 990, 1045, 1067, 1085, 1123, 1142, 1157, 1186, 1197, 1211, 1225, 1266, 1280, 1290, 1318, 1327, 1333, 1341, 1374, 1378, 1385, 1394, 1414, 1452, 1474, 1478, 1483, 1489, 1497, 1502, 1511, 2283, 2690, 2994, 3005, 3011, 3016, 3019, 3030, 3031, 3033, 3069, 3071, 3074, 3089, 3102, 3120, 3122, 3132, 3136
Zero-point energy: 7.152 eV
Entropy at 298.15 K (vibrations below 60 cm^-1 counted as 60): 518.4 J/(mol K)
Rotational constants (GHz): 1.029, 0.343, 0.297

31
C[C@H]1CC[C@H]([P@](C)CC#N)C[C@@H]1S C10H18NPS
C 3.169 1.890 0.197
C 2.064 0.903 0.543
C 0.748 1.649 0.769
C -0.412 0.723 1.110
C -0.607 -0.325 0.017
P -1.950 -1.515 0.459
C -2.237 -2.308 -1.171
C -3.419 -0.362 0.471
C -3.479 0.513 -0.690
N -3.457 1.181 -1.635
C 0.697 -1.096 -0.203
C 1.864 -0.167 -0.533
S 3.363 -1.141 -0.882
H 3.258 2.647 0.976
H 2.938 2.401 -0.740
H 4.129 1.394 0.083
H 2.327 0.383 1.473
H 0.886 2.384 1.564
H 0.504 2.210 -0.139
H -1.320 1.314 1.244
H -0.214 0.218 2.062
H -0.882 0.181 -0.916
H -1.417 -2.993 -1.384
H -3.153 -2.895 -1.128
H -2.314 -1.578 -1.978
H -4.320 -0.974 0.515
H -3.389 0.238 1.379
H 0.944 -1.654 0.708
H 0.591 -1.827 -1.004
H 1.661 0.334 -1.486
H 3.429 -1.728 0.320

**COC(=O)[C@H](CB(O)O)N=O, C4H8BNO5**

Frequencies (harmonic, cm-1): 27, 66, 73, 82, 127, 158, 168, 196, 283, 319, 320, 361, 441, 458, 491, 595, 655, 677, 744, 774, 805, 838, 933, 969, 1019, 1043, 1086, 1119, 1185, 1186, 1219, 1233, 1274, 1303, 1379, 1403, 1454, 1469, 1482, 1499, 1506, 1597, 1777, 3044, 3069, 3073, 3104, 3159, 3193, 3728, 3849
Zero-point energy: 3.844 eV
Entropy at 298.15 K (vibrations below 60 cm^-1 counted as 60): 456.4 J/(mol K)
Rotational constants (GHz): 1.464, 0.768, 0.533

19
COC(=O)[C@H](CB(O)O)N=O C4H8BNO5
C 1.305 -2.537 1.543
O 0.145 -1.761 1.202
C 0.392 -0.632 0.547
O 1.503 -0.268 0.236
C -0.899 0.106 0.265
C -0.708 1.522 -0.262
B -0.124 1.634 -1.735
O 1.088 1.151 -2.104
O -0.893 2.266 -2.664
N -1.602 0.232 1.597
O -2.751 -0.118 1.557
H 0.924 -3.411 2.055
H 1.959 -1.961 2.191
H 1.843 -2.817 0.642
H -1.529 -0.507 -0.382
H -1.679 2.017 -0.241
H -0.055 2.060 0.430
H 1.532 0.719 -1.363
H -0.450 2.305 -3.514

**C=C/C=C(/C#N)C(=O)C1CCC1, C10H11NO**

Frequencies (harmonic, cm-1): 18, 63, 106, 113, 129, 142, 172, 197, 279, 319, 331, 347, 492, 496, 525, 601, 627, 668, 715, 768, 797, 876, 921, 944, 950, 968, 970, 973, 1022, 1043, 1046, 1111, 1117, 1161, 1212, 1231, 1238, 1254, 1263, 1280, 1281, 1309, 1355, 1394, 1454, 1487, 1493, 1519, 1607, 1660, 1746, 2266, 3064, 3072, 3074, 3082, 3127, 3141, 3148, 3148, 3152, 3235, 3254
Zero-point energy: 5.056 eV
Entropy at 298.15 K (vibrations below 60 cm^-1 counted as 60): 454.4 J/(mol K)
Rotational constants (GHz): 1.623, 0.582, 0.452

23
C=C/C=C(/C#N)C(=O)C1CCC1 C10H11NO
C 1.831 -1.803 -3.690
C 1.331 -1.048 -2.699
C 0.323 -1.591 -1.817
C -0.288 -0.977 -0.772
C -1.270 -1.731 -0.046
N -2.067 -2.326 0.550
C -0.032 0.428 -0.311
O 0.780 1.137 -0.869
C -0.797 0.882 0.897
C -0.347 0.286 2.266
C -0.562 1.688 2.876
C -0.503 2.284 1.453
H 1.495 -2.820 -3.844
H 2.583 -1.418 -4.363
H 1.662 -0.035 -2.542
H 0.023 -2.613 -2.023
H -1.863 0.704 0.751
H 0.709 0.016 2.243
H -0.927 -0.545 2.656
H -1.557 1.777 3.307
H 0.172 2.036 3.599
H 0.504 2.591 1.178
H -1.201 3.078 1.200

**COCCc1cc(N(C)[C@]2(O)C[C@H](Cl)NCN2)cs1, C12H20ClN3O2S**

Frequencies (harmonic, cm-1): 19, 32, 36, 60, 73, 90, 112, 126, 157, 174, 205, 237, 244, 258, 274, 291, 306, 315, 324, 336, 370, 384, 420, 428, 440, 476, 506, 512, 551, 566, 585, 607, 664, 671, 702, 726, 747, 787, 847, 855, 876, 881, 892, 905, 942, 981, 993, 1008, 1024, 1037, 1077, 1084, 1106, 1120, 1142, 1154, 1158, 1164, 1166, 1185, 1191, 1195, 1217, 1240, 1247, 1262, 1272, 1276, 1307, 1314, 1328, 1360, 1367, 1382, 1415, 1422, 1430, 1456, 1472, 1475, 1480, 1484, 1492, 1494, 1506, 1507, 1511, 1518, 1524, 1526, 1604, 2978, 2988, 2997, 3013, 3017, 3052, 3056, 3069, 3101, 3105, 3106, 3112, 3132, 3136, 3188, 3269, 3277, 3471, 3526, 3798
Zero-point energy: 8.869 eV
Entropy at 298.15 K (vibrations below 60 cm^-1 counted as 60): 596.7 J/(mol K)
Rotational constants (GHz): 0.361, 0.280, 0.193

39
COCCc1cc(N(C)[C@]2(O)C[C@H](Cl)NCN2)cs1 C12H20ClN3O2S
C -2.956 -2.247 -0.372
O -1.709 -2.364 0.277
C -1.872 -2.615 1.656
C -0.508 -2.611 2.327
C 0.128 -1.258 2.293
C 0.775 -0.692 1.237
C 1.123 0.682 1.451
N 1.762 1.514 0.496
C 1.908 2.882 0.980
C 1.256 1.399 -0.887
O 1.771 2.470 -1.661
C -0.267 1.533 -0.983
C -0.748 1.127 -2.365
Cl -2.536 1.145 -2.398
N -0.281 -0.185 -2.761
C 1.167 -0.184 -2.733
N 1.664 0.119 -1.393
C 0.742 1.100 2.705
S -0.028 -0.149 3.594
H -2.765 -2.079 -1.429
H -3.550 -3.158 -0.254
H -3.526 -1.400 0.022
H -2.512 -1.844 2.104
H -2.359 -3.587 1.801
H -0.628 -2.955 3.356
H 0.134 -3.329 1.815
H 0.959 -1.219 0.320
H 0.944 3.355 1.206
H 2.425 3.487 0.248
H 2.501 2.856 1.892
H 2.725 2.355 -1.711
H -0.545 2.562 -0.761
H -0.725 0.874 -0.245
H -0.422 1.843 -3.116
H -0.618 -0.863 -2.082
H 1.530 -1.171 -3.011
H 1.506 0.538 -3.483
H 2.665 0.005 -1.295
H 0.871 2.064 3.163

**COCCc1cc(N(C)[C@]2(O)C[C@@H](Cl)NCN2)cs1, C12H20ClN3O2S**

Frequencies (harmonic, cm-1): 15, 17, 37, 46, 72, 90, 98, 121, 144, 180, 197, 213, 242, 261, 279, 291, 304, 318, 333, 348, 364, 401, 435, 444, 453, 461, 515, 516, 535, 556, 589, 622, 657, 674, 711, 736, 740, 755, 787, 794, 858, 872, 902, 906, 946, 962, 978, 1000, 1032, 1053, 1059, 1070, 1103, 1120, 1140, 1142, 1158, 1174, 1183, 1184, 1188, 1215, 1229, 1245, 1251, 1272, 1280, 1292, 1300, 1311, 1342, 1343, 1362, 1396, 1409, 1418, 1427, 1455, 1468, 1479, 1480, 1487, 1494, 1500, 1503, 1508, 1509, 1518, 1524, 1526, 1599, 2976, 2991, 2998, 3028, 3048, 3053, 3057, 3087, 3108, 3109, 3115, 3120, 3124, 3140, 3197, 3255, 3265, 3504, 3537, 3775
Zero-point energy: 8.865 eV
Entropy at 298.15 K (vibrations below 60 cm^-1 counted as 60): 601.5 J/(mol K)
Rotational constants (GHz): 0.458, 0.172, 0.141

39
COCCc1cc(N(C)[C@]2(O)C[C@@H](Cl)NCN2)cs1 C12H20ClN3O2S
C 1.792 -4.814 -1.431
O 2.952 -4.021 -1.321
C 2.686 -2.722 -0.841
C 2.108 -1.797 -1.912
C 1.844 -0.427 -1.376
C 0.632 0.163 -1.169
C 0.724 1.485 -0.618
N -0.379 2.333 -0.362
C 0.021 3.699 -0.042
C -1.432 1.788 0.506
O -2.316 2.865 0.748
C -0.873 1.219 1.816
C -1.879 0.378 2.594
Cl -3.006 1.477 3.514
N -2.661 -0.514 1.787
C -3.162 0.113 0.583
N -2.087 0.713 -0.205
C 2.035 1.851 -0.429
S 3.128 0.623 -0.917
H 1.099 -4.432 -2.185
H 1.269 -4.875 -0.472
H 2.112 -5.810 -1.725
H 2.004 -2.764 0.017
H 3.638 -2.325 -0.491
H 2.806 -1.764 -2.750
H 1.166 -2.198 -2.286
H -0.304 -0.315 -1.402
H 0.697 4.038 -0.823
H -0.851 4.337 -0.026
H 0.538 3.782 0.922
H -2.696 2.764 1.626
H -0.049 0.554 1.549
H -0.475 2.024 2.432
H -1.380 -0.193 3.371
H -2.099 -1.324 1.562
H -3.654 -0.644 -0.023
H -3.915 0.847 0.887
H -2.454 1.107 -1.065
H 2.421 2.777 -0.042